# Reaction enthalpies from bond strengths, calculated (isolated molecules, 298.15 K, bond dissociation enthalpies in kcal/mol, from a machine-learned potential, ±0.6 kcal/mol)

N#Cc1ccc2nc(C3CC3)[nH]c2c1 + methane (C) -> methylcyclopropane (CC1CC1) + N#Cc1ccc2nc[nH]c2c1
Broken: C-C in N#Cc1ccc2nc(C3CC3)[nH]c2c1 121.0, C-H in methane (C) 104.7
Formed: C-C in methylcyclopropane (CC1CC1) 98.5, C-H in N#Cc1ccc2nc[nH]c2c1 116.3
ΔH = 225.7 - 214.8 = 10.9 kcal/mol